Geometry, calculated (isolated molecules, Å, at the energy minimum)

CN(C)[C@H]1CC[C@H]2[C@@H]1N[C@H]2S, C8H16N2S

Rotational constants (GHz): 2.328, 0.564, 0.510

27
CN(C)[C@H]1CC[C@H]2[C@@H]1N[C@H]2S
H 2.7444 -0.6289 -0.7269
H 0.8628 -3.5597 -0.0375
C 0.3679 -0.3324 0.6620
N -1.8085 0.8622 1.0283
H 0.3609 2.3708 -1.3687
H 2.7244 -2.3807 -0.5920
H -2.4757 3.8474 -0.9756
C 0.5067 -2.7169 0.5522
S -1.8371 3.4096 0.1167
H -1.5007 0.4088 -1.9213
C 0.3289 1.3122 -1.1140
H -0.5778 -2.7732 0.5997
C -2.1121 1.6392 -0.1767
H 0.4516 -0.4808 1.7506
H -3.1288 1.5164 -0.5518
C -1.0901 -0.1642 0.2357
H 0.6128 1.7539 0.9759
C 0.9588 1.0189 0.2498
N 0.9339 -1.4717 -0.0666
H 2.0448 1.0481 0.2485
H -1.6312 -1.1002 0.1114
H -2.6108 0.5500 1.5565
H 0.8978 -2.8201 1.5768
C -1.0979 0.7905 -0.9879
C 2.3861 -1.4580 -0.1233
H 0.8413 0.7514 -1.8960
H 2.8474 -1.3925 0.8743

CN(C)[C@H]1CC[C@@H]2[C@H]1N[C@H]2S, C8H16N2S

Rotational constants (GHz): 1.924, 0.576, 0.500

27
CN(C)[C@H]1CC[C@@H]2[C@H]1N[C@H]2S
C 0.3605 0.0576 0.6744
C 1.5047 0.1760 -0.3385
H -2.7628 1.9559 -2.6027
H -1.4893 1.2385 0.7403
H 0.8886 -3.0187 1.8651
C -1.0702 -1.3469 1.9823
H 1.3983 -0.6138 -1.0860
N 0.0310 -1.3142 1.0312
H -1.3734 -1.0000 -0.9635
H -0.8379 -0.7935 2.9053
H 0.6339 0.6338 1.5784
H -1.9657 -0.9174 1.5378
C -0.8505 0.6942 -2.1040
H 1.9792 -2.0699 0.8567
C 1.2966 1.5550 -0.9687
H 1.5699 -1.5040 2.4898
N -1.5487 -0.0024 -1.0134
C -0.2153 1.6763 -1.0939
H 1.8051 1.6660 -1.9270
C -0.8235 0.7777 0.0122
H 2.4874 0.0701 0.1165
H -0.1045 0.0962 -2.6342
S -1.8990 1.3449 -3.4219
H -1.2839 -2.3804 2.2480
C 1.1800 -2.0066 1.5906
H -0.5861 2.6943 -1.1736
H 1.6757 2.3311 -0.3012

CN(C)[C@H]1CC[C@H]2[C@@H]3CCCO[C@]32[C@H]1Sc1cccnc1, C17H24N2OS

Rotational constants (GHz): 0.433, 0.234, 0.183

45
CN(C)[C@H]1CC[C@H]2[C@@H]3CCCO[C@]32[C@H]1Sc1cccnc1
H -1.5525 0.2535 -2.8319
C 0.5269 -5.0982 -0.0507
C -1.8966 1.2871 -2.8273
H -0.2428 -0.0187 2.1848
C -0.3865 0.0567 0.0293
H 1.1551 -3.1153 -2.7150
H -0.9128 3.2402 -2.7247
H 1.2126 -1.2581 3.2736
H -3.8686 2.0451 -2.1170
H 2.1375 0.2377 3.5353
H 2.9238 -1.1936 2.8538
C -0.9022 2.7324 1.6578
H 3.6099 -0.2249 0.7713
H 0.9588 2.0919 2.6394
C -0.9345 1.3759 -0.4496
C 0.1994 -2.9096 0.5181
H -1.1984 -0.6281 0.2741
H -2.0118 3.0427 -0.9501
C -2.2624 2.0297 -0.6470
H -0.0558 -2.2068 1.2969
H -3.4532 0.4266 -1.5399
H 0.1135 1.9287 -3.3098
N 0.1817 -4.1970 0.8703
C 0.5378 -2.4581 -0.7606
O -0.0119 2.0644 -1.2693
C -1.7424 1.8734 0.7538
N 1.6660 -0.2410 1.5032
H -2.1105 0.9956 1.2747
H -2.2465 1.5184 -3.8355
C 0.4531 1.9605 1.6810
S 0.5877 -0.7733 -1.2549
C 2.7776 0.4687 0.8897
C 0.8913 -4.7549 -1.3475
H -0.7455 3.7335 1.2564
C -0.6525 2.1890 -2.5810
H 1.0897 2.4029 0.9161
H 1.1613 -5.5216 -2.0592
H 2.4961 0.8304 -0.0955
C -3.0515 1.4122 -1.7702
H 0.5112 -6.1333 0.2634
H 3.1247 1.3193 1.4925
H -1.3380 2.8332 2.6522
C 0.8903 -3.4183 -1.7105
C 0.3749 0.4229 1.3967
C 1.9962 -0.6221 2.8625

CN(C)[C@H]1CC[C@@H]2[C@H]3CCCO[C@]32[C@H]1Sc1cccnc1, C17H24N2OS

Rotational constants (GHz): 0.448, 0.251, 0.200

45
CN(C)[C@H]1CC[C@@H]2[C@H]3CCCO[C@]32[C@H]1Sc1cccnc1
H 2.1201 -3.2407 -0.8995
N -3.9468 -1.9047 -1.5151
H -3.7612 -3.1467 -3.1442
C 2.7772 0.8227 -0.1570
H 3.8425 0.7282 0.0544
C 0.5788 -3.1909 0.6322
C -2.1925 -1.6726 -3.1325
H 1.2370 4.2166 2.1743
C -2.2840 -0.1708 -1.2696
H 0.6545 2.9881 -0.4657
H 0.2239 4.7374 0.8096
H 0.2557 -4.2315 0.5878
H 2.2498 1.6918 1.7162
C 0.0364 0.9715 -0.3421
H -1.3314 -2.3164 0.1600
C -1.6686 -0.5845 -2.4487
C 1.2852 -1.2606 -0.8171
C -3.4216 -0.8717 -0.8562
S -1.7614 1.1960 -0.2808
C 2.1712 1.9634 0.6616
H 1.3388 -0.8789 -1.8312
C -3.3281 -2.2977 -2.6317
H 2.4366 -0.9989 1.0525
C 1.1568 -2.7626 -0.7136
H -1.0876 -2.6031 1.8922
H 2.6891 1.0327 -1.2262
N -0.1229 2.7636 1.3954
C 0.2414 4.1298 1.7137
C -0.5965 -2.2975 0.9713
H 2.7378 2.8858 0.5285
H 0.7507 1.9622 3.1768
O -0.1618 -0.9617 1.2102
H -0.4857 4.5377 2.4150
C 0.5445 -0.3762 0.1563
H -0.9718 2.3506 3.2388
H 0.3312 1.0268 -1.3910
C -0.1847 1.9525 2.5989
H -3.9188 -0.5802 0.0611
H -0.4326 0.9237 2.3521
H 1.3227 -3.1113 1.4270
H -0.7986 -0.0684 -2.8297
C 0.6878 2.2198 0.3115
H 0.4729 -3.0950 -1.4988
H -1.7361 -2.0247 -4.0466
C 2.0502 -0.4535 0.1998

CN(C)[C@H]1CC[C@H]2C[C@H](F)CS[C@H]2CC1, C12H22FNS

Rotational constants (GHz): 1.034, 0.303, 0.283

37
CN(C)[C@H]1CC[C@H]2C[C@H](F)CS[C@H]2CC1
C -0.6922 -1.8613 -0.1328
C 1.0542 3.2882 -2.2069
N -0.0071 2.4890 -1.6258
H 0.6934 -3.3013 1.7776
C 1.3750 0.6140 -0.6285
H -0.0085 0.5106 1.0497
H -1.7543 -3.3921 2.1600
H -2.5481 -2.0968 3.0714
C -0.8473 -1.2538 -1.5288
H 1.4176 -1.9270 -0.0419
H 2.0460 -0.1047 -1.1057
H -0.4346 -0.8203 3.1276
S -2.1590 -1.4068 0.8498
F -0.1817 -2.5671 4.0825
H 0.5004 2.9943 0.3902
H -1.1611 2.4288 0.1282
H -0.6824 4.0340 -0.4140
C 0.7099 -2.2188 1.9321
C -0.4153 -1.8839 2.8853
C 0.6169 -1.5065 0.5783
H 1.9970 1.4829 -0.4058
C -1.7609 -2.3183 2.3533
C 0.8836 -0.0020 0.6845
C 0.3023 1.0527 -1.6500
H 1.2712 2.9355 -3.2140
H 1.6557 0.1463 1.4435
C -1.0048 0.2680 -1.5804
H 0.7278 4.3257 -2.2693
H -0.7270 -2.9498 -0.2375
H 0.7214 0.8761 -2.6446
H 0.0125 -1.5630 -2.1316
H -1.5812 0.5432 -2.4632
H -1.5927 0.5978 -0.7233
H 1.6588 -1.9736 2.4112
C -0.3479 3.0026 -0.3113
H -1.7259 -1.7114 -1.9858
H 1.9884 3.2687 -1.6241

CN(C)[C@H]1CC[C@@H]2C[C@H](F)CS[C@H]2CC1, C12H22FNS

Rotational constants (GHz): 1.262, 0.260, 0.233

37
CN(C)[C@H]1CC[C@@H]2C[C@H](F)CS[C@H]2CC1
H 0.3815 -0.1548 4.3754
H -1.2890 1.9440 0.8375
C 1.6682 -1.3502 2.2413
H 2.4551 -2.0246 1.9006
H -0.7835 -0.2398 1.9898
C -0.6841 1.1620 0.3734
H 1.5488 -2.2349 -0.1745
H -1.5028 -1.3491 -1.8514
H -2.3971 0.9358 -0.9077
H -0.5314 2.0479 -3.9540
H 0.8713 -1.9704 2.6639
H -2.3267 0.6684 -4.5469
H -0.1461 -2.0944 0.2209
N -1.0139 0.2793 -2.9800
C 1.1252 -0.5527 1.0532
C -1.5974 0.3076 -0.5115
H -3.0975 0.7792 -2.9605
C 0.7352 -1.5140 -0.0738
H 0.4681 1.7021 -2.5482
H -1.1847 2.3118 -2.3324
H 3.0792 0.1000 2.9838
C 0.5072 -0.8448 -1.4306
C 2.2312 -0.4844 3.3451
H 1.1711 0.0187 -1.5122
H 0.7931 -1.5211 -2.2356
H -2.0965 -0.4247 0.1274
C -0.0158 0.3664 1.4948
C -2.3469 0.2301 -3.5499
C 1.1989 0.4330 3.9551
H 0.0798 1.6739 -0.2148
H 1.6409 1.0328 4.7487
C -0.5456 1.6525 -2.9394
F 2.7148 -1.3232 4.3532
H -2.6707 -0.8060 -3.6374
C -0.9354 -0.4276 -1.6952
S 0.5676 1.5801 2.7174
H 1.9277 0.0910 0.6742